## Reaction thermochemistry, computed (isolated molecules, 298.15 K, from a machine-learned potential, ±3 kJ/mol)

reaction	ΔH (kJ/mol)
Fc1nc(-c2ccccc2)cs1 + nitric acid, O[N+](=O)[O-] ⇌ O=[N+]([O-])c1ccccc1-c1csc(F)n1 + water, O	-104
Fc1nc(C2CC2)cs1 + hydrogen, [H][H] ⇌ CC(C)c1csc(F)n1	-160